Reaction thermochemistry, computed (isolated molecules, 298.15 K, machine-learned potential, ±0.6 kcal/mol)

reaction: type, reaction enthalpy (kcal/mol), ΔG (kcal/mol)
CC(=S)C(N)=O + C (methane) → CC(C)=S + NC=O (formamide): exchange of groups with methane, 7.1, 4.9
CC(=S)C(N)=O + ClCl (chlorine) → NC(=O)C(=S)CCl + Cl (hydrogen chloride): chlorination of a saturated carbon, -23.9, -23.3
CC(=S)C(N)=O + O (water) → CC(=S)C(=O)O + N (ammonia): hydrolysis of the C(=O)-N bond, 4.3, 4.7
Cc1ncc(C(F)F)o1 + ClCl (chlorine) → FC(F)c1cnc(CCl)o1 + Cl (hydrogen chloride): chlorination of a saturated carbon, -23.4, -22.7
Cc1ncc(C(F)F)o1 + ClCl (chlorine) → Cc1ncc(C(F)(F)Cl)o1 + Cl (hydrogen chloride): chlorination of a saturated carbon, -28.5, -27.6
Cc1ncc(C(F)F)o1 + O[N+](=O)[O-] (nitric acid) → Cc1nc([N+](=O)[O-])c(C(F)F)o1 + O (water): nitration of the aromatic ring with nitric acid, -23.7, -22.3
Cc1ncc(C(F)F)o1 + ClCl (chlorine) → Cc1nc(Cl)c(C(F)F)o1 + Cl (hydrogen chloride): chlorination of the aromatic ring, -26.5, -26.1
Cc1ncc(C(F)F)o1 + C (methane) → Cc1cnc(C)o1 + FCF: exchange of groups with methane, 1.4, -0.2
CSCCC(C)C#N + ClCl (chlorine) → CC(C#N)CCSCCl + Cl (hydrogen chloride): chlorination of a saturated carbon, -27.0, -26.2
CSCCC(C)C#N + C (methane) → CC#N (acetonitrile) + CCCCSC: exchange of groups with methane, 3.9, 2.0
CSCCC(C)C#N + C (methane) → CCC#N + CCCSC: exchange of groups with methane, 4.5, 2.0
CSCCC(C)C#N + ClCl (chlorine) → CSCCC(C#N)CCl + Cl (hydrogen chloride): chlorination of a saturated carbon, -26.2, -25.6
CSCCC(C)C#N + OO (hydrogen peroxide) → CC(C#N)CCS(C)=O + O (water): oxidation of the sulfur atom with hydrogen peroxide, -52.9, -51.2
CSCCC(C)C#N + O (water) → CSCCC(C)C(N)=O: addition of water to the C≡N bond, -18.2, -6.4
CN(C)COC(=N)CF + C (methane) → CC(=N)OCN(C)C + CF (fluoromethane): exchange of groups with methane, 3.6, 2.1
CN(C)COC(=N)CF + C (methane) → CCF + CN(C)COC=N: exchange of groups with methane, 5.7, 3.8
CN(C)COC(=N)CF + [H][H] (hydrogen) → CN(C)COC(N)CF: hydrogenation of the C=N bond, -12.8, -4.1
CN(C)COC(=N)CF + ClCl (chlorine) → CN(C)C(Cl)OC(=N)CF + Cl (hydrogen chloride): chlorination of a saturated carbon, -32.0, -31.3
CN(C)COC(=N)CF + ClCl (chlorine) → CN(C)COC(=N)C(F)Cl + Cl (hydrogen chloride): chlorination of a saturated carbon, -26.2, -25.5